## Computed reaction energies (isolated molecules, 298.15 K, ±4 kJ/mol)

{"reaction": "C#Cc1cccc(C(=O)CNC(C)=O)c1 + hydrogen cyanide (C#N) → C#Cc1cccc(C(O)(C#N)CNC(C)=O)c1", "type": "addition of hydrogen cyanide to the carbonyl group", "heat_of_reaction_kj_per_mol": -44.2, "delta_g_kj_per_mol": 7.5, "log10_k": -1.3}